Geometry and vibrations (computed, isolated molecules, Å, at the energy minimum)

**N#Cc1ccc([C@@H]2NC(=O)[C@@H]2CN)cc1, C11H11N3O**

26
N#Cc1ccc([C@@H]2NC(=O)[C@@H]2CN)cc1
N 3.90 3.81 -0.58
C 2.97 3.12 -0.55
C 1.82 2.26 -0.51
C 1.09 2.12 0.67
C -0.02 1.29 0.71
C -0.41 0.59 -0.43
C -1.58 -0.36 -0.41
N -2.57 -0.14 0.64
C -2.49 -1.40 1.17
O -3.09 -1.95 2.06
C -1.36 -1.79 0.21
C -0.03 -2.12 0.85
N 0.98 -2.39 -0.17
C 0.32 0.75 -1.61
C 1.43 1.57 -1.66
H 1.40 2.66 1.56
H -0.59 1.18 1.62
H -2.02 -0.42 -1.41
H -3.28 0.57 0.74
H -1.65 -2.58 -0.48
H 0.24 -1.33 1.56
H -0.18 -3.03 1.44
H 1.29 -1.52 -0.59
H 1.80 -2.80 0.26
H 0.01 0.21 -2.51
H 1.99 1.69 -2.57

Vibrational wavenumbers, cm⁻¹: 42, 49, 55, 108, 134, 153, 160, 224, 234, 270, 294, 344, 366, 410, 454, 480, 518, 550, 554, 595, 651, 678, 714, 750, 771, 810, 855, 860, 874, 883, 945, 981, 999, 1011, 1032, 1040, 1068, 1127, 1134, 1164, 1186, 1198, 1219, 1220, 1238, 1270, 1303, 1313, 1331, 1365, 1379, 1394, 1434, 1448, 1510, 1547, 1612, 1660, 1665, 1858, 2281, 2997, 3060, 3089, 3108, 3180, 3195, 3210, 3211, 3505, 3590, 3610
Zero-point energy: 541.5 kJ/mol
Entropy at 298.15 K (vibrations below 60 cm^-1 counted as 60): 485.1 J/(mol K)
Rotational constants (GHz): 1.402, 0.321, 0.301

**C#Cn1ccc(/N=N/[C@@H](c2ccon2)[C@H](OC)C2CC2)c1, C15H16N4O2**

37
C#Cn1ccc(/N=N/[C@@H](c2ccon2)[C@H](OC)C2CC2)c1
C 4.55 5.70 0.28
C 3.61 4.96 0.28
N 2.55 4.12 0.28
C 1.23 4.49 0.05
C 0.45 3.39 0.15
C 1.32 2.29 0.45
N 1.03 0.94 0.66
N -0.19 0.67 0.61
C -0.42 -0.77 0.80
C -1.70 -0.97 1.53
C -2.98 -0.41 1.25
C -3.76 -0.94 2.22
O -3.05 -1.74 3.02
N -1.73 -1.75 2.58
C -0.41 -1.46 -0.57
O -1.48 -0.92 -1.32
C -1.44 -1.26 -2.69
C -0.48 -2.96 -0.42
C 0.21 -3.85 -1.42
C 0.77 -3.69 -0.04
C 2.60 2.77 0.52
H 5.38 6.36 0.28
H 1.00 5.52 -0.16
H -0.62 3.33 0.02
H 0.40 -1.20 1.39
H -3.25 0.25 0.45
H -4.81 -0.84 2.47
H 0.55 -1.20 -1.05
H -2.21 -0.68 -3.18
H -1.63 -2.32 -2.85
H -0.47 -1.01 -3.12
H -1.41 -3.32 0.00
H 0.74 -3.37 -2.23
H -0.26 -4.78 -1.68
H 0.68 -4.51 0.65
H 1.67 -3.10 0.07
H 3.53 2.27 0.73

Vibrational wavenumbers, cm⁻¹: 13, 31, 40, 44, 56, 66, 79, 94, 108, 130, 151, 160, 196, 216, 237, 254, 291, 317, 352, 356, 393, 423, 434, 486, 521, 543, 552, 604, 607, 630, 651, 667, 686, 716, 735, 762, 780, 796, 812, 835, 845, 883, 885, 895, 910, 922, 942, 945, 991, 995, 1002, 1016, 1054, 1060, 1078, 1080, 1086, 1099, 1136, 1152, 1164, 1176, 1183, 1198, 1204, 1220, 1226, 1259, 1285, 1295, 1316, 1324, 1342, 1368, 1390, 1434, 1436, 1463, 1474, 1481, 1498, 1499, 1517, 1520, 1539, 1548, 1599, 1611, 2221, 2962, 3002, 3074, 3081, 3138, 3140, 3144, 3171, 3228, 3242, 3270, 3272, 3285, 3288, 3305, 3470
Zero-point energy: 763.6 kJ/mol
Entropy at 298.15 K (vibrations below 60 cm^-1 counted as 60): 617.6 J/(mol K)
Rotational constants (GHz): 0.491, 0.151, 0.134

**CC(=O)O[C@@H](C)OO, C4H8O4**

16
CC(=O)O[C@@H](C)OO
C -0.99 -2.02 -1.34
C -0.08 -0.88 -1.00
O 0.91 -0.59 -1.63
O -0.49 -0.24 0.10
C 0.26 0.92 0.54
C -0.50 1.45 1.73
O 1.54 0.57 0.94
O 2.50 0.95 -0.07
H -1.02 -2.72 -0.51
H -2.00 -1.64 -1.49
H -0.64 -2.51 -2.24
H 0.32 1.63 -0.29
H -0.03 2.37 2.06
H -0.46 0.72 2.53
H -1.54 1.64 1.46
H 2.24 0.34 -0.79

Vibrational wavenumbers, cm⁻¹: 50, 93, 118, 166, 216, 236, 323, 333, 406, 510, 553, 587, 622, 684, 853, 862, 959, 975, 1039, 1076, 1091, 1150, 1189, 1296, 1372, 1376, 1417, 1430, 1479, 1486, 1488, 1494, 1498, 1777, 3066, 3069, 3110, 3144, 3154, 3161, 3186, 3597
Zero-point energy: 333.1 kJ/mol
Entropy at 298.15 K (vibrations below 60 cm^-1 counted as 60): 389.5 J/(mol K)
Rotational constants (GHz): 3.038, 1.643, 1.140

**C[C@@H]1C[C@@H](C(N)=O)[C@H](/N=N/c2ncsn2)C[C@@H]1N, C10H16N6OS**

34
C[C@@H]1C[C@@H](C(N)=O)[C@H](/N=N/c2ncsn2)C[C@@H]1N
C -2.46 2.20 0.25
C -1.19 2.40 -0.57
C -1.03 1.33 -1.65
C -0.72 -0.05 -1.06
C -0.52 -1.07 -2.17
N -0.73 -2.37 -1.80
O -0.20 -0.76 -3.30
C 0.53 0.02 -0.18
N 0.67 -1.27 0.50
N 1.84 -1.70 0.49
C 1.93 -3.00 1.07
N 3.03 -3.29 1.81
C 2.93 -4.53 2.19
S 1.51 -5.28 1.61
N 1.01 -3.92 0.85
C 0.39 1.10 0.90
C 0.08 2.45 0.27
N -0.04 3.44 1.34
H -3.33 2.20 -0.40
H -2.58 2.99 0.99
H -2.46 1.26 0.79
H -1.28 3.36 -1.08
H -0.22 1.59 -2.33
H -1.93 1.26 -2.26
H -1.54 -0.39 -0.43
H -0.74 -2.62 -0.83
H -0.44 -3.07 -2.46
H 1.42 0.21 -0.79
H 3.66 -5.03 2.81
H -0.41 0.82 1.59
H 1.32 1.15 1.47
H 0.90 2.69 -0.42
H -0.24 4.35 0.95
H 0.83 3.52 1.85

Vibrational wavenumbers, cm⁻¹: 26, 42, 49, 61, 79, 110, 132, 160, 174, 196, 233, 239, 257, 283, 314, 335, 350, 365, 378, 472, 486, 496, 507, 519, 548, 565, 586, 626, 649, 663, 724, 755, 777, 791, 842, 854, 868, 878, 885, 912, 946, 964, 999, 1005, 1020, 1047, 1073, 1078, 1102, 1113, 1137, 1159, 1168, 1188, 1242, 1254, 1264, 1272, 1297, 1314, 1335, 1354, 1361, 1370, 1374, 1389, 1400, 1403, 1418, 1422, 1438, 1489, 1491, 1497, 1508, 1517, 1589, 1632, 1656, 1762, 2949, 3012, 3038, 3038, 3044, 3053, 3058, 3092, 3098, 3113, 3136, 3235, 3491, 3564, 3577, 3696
Zero-point energy: 726.3 kJ/mol
Entropy at 298.15 K (vibrations below 60 cm^-1 counted as 60): 559.6 J/(mol K)
Rotational constants (GHz): 0.691, 0.198, 0.168